Conformers of C[C@@H]1C[C@@H](C)[C@H](C(F)(F)F)CCC[C@H]1C(C)(C)C, calculated (isolated molecules, atoms numbered as in the SMILES, hydrogens last, from a machine-learned potential, ±0.4 kJ/mol)

conformer: shape | ΔE (kJ/mol)
1: C4-C6-C7-F8 -53°; C13-C14-C15-C16 -69° | 0.00
2: C4-C6-C7-F8 -70°; C13-C14-C15-C16 70° | 0.84
3: C4-C6-C7-F8 56°; C13-C14-C15-C16 -26° | 4.48
4: C4-C6-C7-F8 60°; C13-C14-C15-C16 -58° | 8.56